# Bond strengths of C=Cc1cccc(OCC=O)c1 (computed, isolated molecules, 298.15 K, machine-learned potential, ±2 kJ/mol)

bond	radicals formed	bond dissociation enthalpy (kJ/mol)
C-C	vinyl radical ([CH]=C) + O=CCOc1c[c]ccc1	486
C-H	C=Cc1[c]ccc(OCC=O)c1 + hydrogen atom ([H])	475
C-H	C=Cc1cc[c]c(OCC=O)c1 + hydrogen atom ([H])	474
C-H	C=Cc1c[c]cc(OCC=O)c1 + hydrogen atom ([H])	472
C-H	C=Cc1[c]c(OCC=O)ccc1 + hydrogen atom ([H])	468
C-H	[CH]=Cc1cccc(OCC=O)c1 + hydrogen atom ([H])	465
C-H	C=[C]c1cccc(OCC=O)c1 + hydrogen atom ([H])	433
C-O	C=Cc1c[c]ccc1 + [O]CC=O	425
C-H	C=Cc1cccc(OC[C]=O)c1 + hydrogen atom ([H])	377
C-H	C=Cc1cccc(O[CH]C=O)c1 + hydrogen atom ([H])	355
C-C	[CH2]Oc1cccc(C=C)c1 + formyl radical ([CH]=O)	331
C-O	C=Cc1cccc([O])c1 + [CH2]C=O	243